**Tautomeric equilibria, calculated (isolated molecules, 298.15 K, from a machine-learned potential, ±0.5 kcal/mol)**

tautomer A,tautomer B,ΔH (A to B) (kcal/mol),ΔG (A to B) (kcal/mol)
C=C(O)ON=Cc1ccccc1,CC(=O)ON=Cc1ccccc1,-22.3,-22.6